## Calculated conformers (gas phase, atoms numbered as in the SMILES, hydrogens last, ±0.4 kJ/mol)

### CCCC(=O)[C@]1(C)CCC[C@@H](P(C)C)[C@H](S(N)(=O)=O)C1

conformer	shape	energy above the lowest (kJ/mol)
1	C1-C2-C3-C4 180°; C2-C3-C4-O5 -11°; C3-C4-C6-C7 36°; C10-C11-P12-C13 -61°; C11-C15-S16-N17 -68°	0.00
2	C1-C2-C3-C4 175°; C2-C3-C4-O5 -62°; C3-C4-C6-C7 -54°; C10-C11-P12-C13 -56°; C11-C15-S16-N17 172°	3.24
3	C1-C2-C3-C4 -177°; C2-C3-C4-O5 20°; C3-C4-C6-C7 -60°; C10-C11-P12-C13 -58°; C11-C15-S16-N17 170°	7.75
4	C1-C2-C3-C4 178°; C2-C3-C4-O5 -14°; C3-C4-C6-C7 -83°; C10-C11-P12-C13 -111°; C11-C15-S16-N17 170°	10.71
5	C1-C2-C3-C4 67°; C2-C3-C4-O5 35°; C3-C4-C6-C7 -64°; C10-C11-P12-C13 -36°; C11-C15-S16-N17 70°	12.26

### CCCC(=O)[C@]1(C)CCC[C@@H](P(C)C)[C@@H](S(N)(=O)=O)C1

conformer	shape	energy above the lowest (kJ/mol)
1	C1-C2-C3-C4 -176°; C2-C3-C4-O5 63°; C3-C4-C6-C7 63°; C10-C11-P12-C13 -152°; C11-C15-S16-N17 -155°; hydrogen bond N17-H···O5 2.11 Å	0.00
2	C1-C2-C3-C4 63°; C2-C3-C4-O5 -85°; C3-C4-C6-C7 -37°; C10-C11-P12-C13 -148°; C11-C15-S16-N17 -163°	9.75
3	C1-C2-C3-C4 179°; C2-C3-C4-O5 -16°; C3-C4-C6-C7 -67°; C10-C11-P12-C13 -137°; C11-C15-S16-N17 -50°	9.83
4	C1-C2-C3-C4 68°; C2-C3-C4-O5 17°; C3-C4-C6-C7 -39°; C10-C11-P12-C13 23°; C11-C15-S16-N17 -82°	9.88
5	C1-C2-C3-C4 -67°; C2-C3-C4-O5 -34°; C3-C4-C6-C7 -179°; C10-C11-P12-C13 -157°; C11-C15-S16-N17 90°	14.53

### CCCC(=O)[C@]1(C=O)CS[C@H](C(=O)Nc2cnncn2)O1

conformer	shape	energy above the lowest (kJ/mol)
1	C1-C2-C3-C4 -73°; C2-C3-C4-O5 -8°; C3-C4-C6-C7 -125°; C4-C6-C7-O8 122°; S10-C11-C12-O13 73°	0.00
2	C1-C2-C3-C4 -180°; C2-C3-C4-O5 -106°; C3-C4-C6-C7 -111°; C4-C6-C7-O8 127°; S10-C11-C12-O13 -89°	8.47
3	C1-C2-C3-C4 -180°; C2-C3-C4-O5 -2°; C3-C4-C6-C7 -82°; C4-C6-C7-O8 -6°; S10-C11-C12-O13 -93°	8.66
4	C1-C2-C3-C4 -63°; C2-C3-C4-O5 101°; C3-C4-C6-C7 -125°; C4-C6-C7-O8 125°; S10-C11-C12-O13 -88°	11.36
5	C1-C2-C3-C4 -71°; C2-C3-C4-O5 -16°; C3-C4-C6-C7 77°; C4-C6-C7-O8 -87°; S10-C11-C12-O13 -83°	15.65

### CCCC(=O)[C@]1(C=O)CS[C@@H](C(=O)Nc2cnncn2)O1

conformer	shape	energy above the lowest (kJ/mol)
1	C1-C2-C3-C4 -179°; C2-C3-C4-O5 1°; C3-C4-C6-C7 -119°; C4-C6-C7-O8 123°; S10-C11-C12-O13 -85°; hydrogen bond N14-H···O8 2.02 Å	0.00
2	C1-C2-C3-C4 -178°; C2-C3-C4-O5 -102°; C3-C4-C6-C7 -112°; C4-C6-C7-O8 144°; S10-C11-C12-O13 -72°; hydrogen bond N14-H···O8 2.09 Å	0.43
3	C1-C2-C3-C4 -71°; C2-C3-C4-O5 -14°; C3-C4-C6-C7 -94°; C4-C6-C7-O8 -82°; S10-C11-C12-O13 -76°	14.40
4	C1-C2-C3-C4 -174°; C2-C3-C4-O5 59°; C3-C4-C6-C7 -65°; C4-C6-C7-O8 -27°; S10-C11-C12-O13 -77°	16.33
5	C1-C2-C3-C4 178°; C2-C3-C4-O5 -16°; C3-C4-C6-C7 50°; C4-C6-C7-O8 132°; S10-C11-C12-O13 -72°	21.99

### CCCC(=O)[C@H]1CCCC[C@@H](C(F)F)C1

conformer	shape	energy above the lowest (kJ/mol)
1	C1-C2-C3-C4 -70°; C2-C3-C4-O5 -22°; C3-C4-C6-C7 155°; C10-C11-C12-F13 -179°	0.00
2	C1-C2-C3-C4 73°; C2-C3-C4-O5 5°; C3-C4-C6-C7 128°; C10-C11-C12-F13 -55°	0.83
3	C1-C2-C3-C4 -73°; C2-C3-C4-O5 -6°; C3-C4-C6-C7 85°; C10-C11-C12-F13 -54°	1.49
4	C1-C2-C3-C4 177°; C2-C3-C4-O5 -8°; C3-C4-C6-C7 143°; C10-C11-C12-F13 -177°	1.62
5	C1-C2-C3-C4 -68°; C2-C3-C4-O5 -25°; C3-C4-C6-C7 -84°; C10-C11-C12-F13 70°	3.09

### CCCC(=O)N(C[C@H]1C[C@H]2OCN[C@@H]12)c1nc(C(F)(F)F)ns1

conformer	shape	energy above the lowest (kJ/mol)
1	C1-C2-C3-C4 -179°; C2-C3-C4-O5 -5°; C3-C4-N6-C7 -3°; C4-N6-C7-C8 -91°; N6-C7-C8-C9 164°	0.00
2	C1-C2-C3-C4 73°; C2-C3-C4-O5 3°; C3-C4-N6-C7 -6°; C4-N6-C7-C8 -107°; N6-C7-C8-C9 56°	3.82
3	C1-C2-C3-C4 -70°; C2-C3-C4-O5 -14°; C3-C4-N6-C7 -5°; C4-N6-C7-C8 -102°; N6-C7-C8-C9 42°	5.37
4	C1-C2-C3-C4 180°; C2-C3-C4-O5 -4°; C3-C4-N6-C7 -3°; C4-N6-C7-C8 -106°; N6-C7-C8-C9 59°	8.34
5	C1-C2-C3-C4 -180°; C2-C3-C4-O5 -1°; C3-C4-N6-C7 -178°; C4-N6-C7-C8 -99°; N6-C7-C8-C9 61°	15.27